Computed enthalpies of isomers (isolated molecules, 298.15 K)

C11H8F3NO (±0.03 eV)

| isomer | ΔH relative to the lowest isomer listed (eV) |
| --- | --- |
| C#Cc1cccc(NC(=O)CC(F)(F)F)c1 | 0.931 |
| Cc1ccc(-c2cc(C(F)(F)F)no2)cc1 | 1.092 |
| COc1ccc2ccc(C(F)(F)F)nc2c1 | 0.000 |
| C#CCC(=O)Nc1cccc(C(F)(F)F)c1 | 0.995 |
| C=C/C=C(\C(=O)c1ccncc1)C(F)(F)F | 1.245 |
| FC(F)(F)c1coc(Cc2ccccc2)n1 | 0.143 |
| N#CCO/C=C/c1ccc(C(F)(F)F)cc1 | 1.101 |
| C#C[C@@H](NC(=O)c1ccccc1)C(F)(F)F | 1.208 |

C13H14N4O5S (±0.014 eV)

| isomer | ΔH relative to the lowest isomer listed (eV) |
| --- | --- |
| NS(=O)(=O)c1ncccc1[C@@H](N[C@H]1Cc2ccoc2N1)C(=O)O | 0.000 |
| NS(=O)(=O)c1ncccc1[C@@H](N[C@@H]1Cc2ccoc2N1)C(=O)O | 0.017 |

C8H7NS (±0.02 eV)

| isomer | ΔH relative to the lowest isomer listed (eV) |
| --- | --- |
| c1csc(-n2cccc2)c1 | 0.557 |
| S=C=NCc1ccccc1 | 0.187 |
| N#Cc1ccc(CS)cc1 | 0.000 |
| N#CC/C=C/c1cccs1 | 0.676 |

C7H11BO2 (±0.009 eV)

| isomer | ΔH relative to the lowest isomer listed (eV) |
| --- | --- |
| OB(O)/C=C/C=C/C1CC1 | 0.000 |
| OB(O)/C=C/C=C\C1CC1 | 0.053 |
| OB(O)/C=C\C=C\C1CC1 | 0.061 |
| OB(O)/C=C\C=C/C1CC1 | 0.135 |